## Computed enthalpies of homolysis of CS(=O)(=O)c1cccc(C=CCC(=O)O)c1 (gas phase, 298.15 K, machine-learned potential, ±0.03 eV)

{"bond": "C-S", "radicals_formed": "[CH3] + O=C(O)CC=Cc1cccc([S](=O)=O)c1", "enthalpy_of_homolysis_ev": 3.113}
{"bond": "C-S", "radicals_formed": "C[S](=O)=O + O=C(O)CC=Cc1c[c]ccc1", "enthalpy_of_homolysis_ev": 3.604}
{"bond": "C-C", "radicals_formed": "CS(=O)(=O)c1c[c]ccc1 + [CH]=CCC(=O)O", "enthalpy_of_homolysis_ev": 5.094}
{"bond": "C-C", "radicals_formed": "[CH]=Cc1cccc(S(C)(=O)=O)c1 + [CH2]C(=O)O", "enthalpy_of_homolysis_ev": 4.205}
{"bond": "C-C", "radicals_formed": "[CH2]C=Cc1cccc(S(C)(=O)=O)c1 + O=[C]O", "enthalpy_of_homolysis_ev": 3.176}
{"bond": "C-O", "radicals_formed": "CS(=O)(=O)c1cccc(C=CC[C]=O)c1 + [OH]", "enthalpy_of_homolysis_ev": 4.738}
{"bond": "C-H", "radicals_formed": "[CH2]S(=O)(=O)c1cccc(C=CCC(=O)O)c1 + [H]", "enthalpy_of_homolysis_ev": 4.525}
{"bond": "C-H", "radicals_formed": "CS(=O)(=O)c1[c]ccc(C=CCC(=O)O)c1 + [H]", "enthalpy_of_homolysis_ev": 4.978}
{"bond": "C-H", "radicals_formed": "CS(=O)(=O)c1c[c]cc(C=CCC(=O)O)c1 + [H]", "enthalpy_of_homolysis_ev": 4.907}
{"bond": "C-H", "radicals_formed": "CS(=O)(=O)c1cc[c]c(C=CCC(=O)O)c1 + [H]", "enthalpy_of_homolysis_ev": 4.881}
{"bond": "C-H", "radicals_formed": "CS(=O)(=O)c1cccc([C]=CCC(=O)O)c1 + [H]", "enthalpy_of_homolysis_ev": 4.568}
{"bond": "C-H", "radicals_formed": "CS(=O)(=O)c1cccc(C=[C]CC(=O)O)c1 + [H]", "enthalpy_of_homolysis_ev": 4.766}
{"bond": "C-H", "radicals_formed": "CS(=O)(=O)c1cccc(C=C[CH]C(=O)O)c1 + [H]", "enthalpy_of_homolysis_ev": 3.364}
{"bond": "O-H", "radicals_formed": "CS(=O)(=O)c1cccc(C=CCC([O])=O)c1 + [H]", "enthalpy_of_homolysis_ev": 4.768}
{"bond": "C-H", "radicals_formed": "CS(=O)(=O)c1[c]c(C=CCC(=O)O)ccc1 + [H]", "enthalpy_of_homolysis_ev": 4.934}